Conformers, computed (isolated molecules, atoms numbered as in the SMILES, hydrogens last, ±0.1 kcal/mol)

C=C(c1ccncc1)[C@H]1CO1

| conformer | shape | ΔE (kcal/mol) |
| --- | --- | --- |
| 1 | C1-C2-C3-C4 -30°; C1-C2-C9-C10 -72° | 0.00 |
| 2 | C1-C2-C3-C4 -49°; C1-C2-C9-C10 150° | 0.30 |
| 3 | C1-C2-C3-C4 -147°; C1-C2-C9-C10 -76° | 0.99 |
| 4 | C1-C2-C3-C4 28°; C1-C2-C9-C10 34° | 1.29 |

CCN(C=O)Cc1ccc(F)cc1

| conformer | shape | ΔE (kcal/mol) |
| --- | --- | --- |
| 1 | C1-C2-N3-C4 -117°; C2-N3-C4-O5 -173°; C2-N3-C6-C7 71°; N3-C6-C7-C8 64° | 0.00 |
| 2 | C1-C2-N3-C4 -124°; C2-N3-C4-O5 -173°; C2-N3-C6-C7 64°; N3-C6-C7-C8 -119° | 0.09 |
| 3 | C1-C2-N3-C4 -99°; C2-N3-C4-O5 176°; C2-N3-C6-C7 -81°; N3-C6-C7-C8 -60° | 0.38 |
| 4 | C1-C2-N3-C4 91°; C2-N3-C4-O5 2°; C2-N3-C6-C7 -67°; N3-C6-C7-C8 -39° | 0.47 |
| 5 | C1-C2-N3-C4 82°; C2-N3-C4-O5 -1°; C2-N3-C6-C7 66°; N3-C6-C7-C8 -119° | 0.78 |

C[C@H]1[C@H](CO)[C@@H](C(N)=O)CS[C@H]1NN

| conformer | shape | ΔE (kcal/mol) |
| --- | --- | --- |
| 1 | C2-C3-C4-O5 -66°; C3-C4-O5-H22 168°; C3-C6-C7-N8 -104°; C6-C7-N8-H24 172°; S11-C12-N13-N14 -56°; C1 on C2 equatorial; C4 on C3 equatorial; C7 on C6 equatorial; N13 on C12 axial | 0.00 |
| 2 | C2-C3-C4-O5 -67°; C3-C4-O5-H22 -81°; C3-C6-C7-N8 90°; C6-C7-N8-H24 9°; S11-C12-N13-N14 -54°; C1 on C2 equatorial; C4 on C3 equatorial; C7 on C6 equatorial; N13 on C12 axial; hydrogen bond O5-H···O9 2.09 Å | 0.52 |
| 3 | C2-C3-C4-O5 -70°; C3-C4-O5-H22 70°; C3-C6-C7-N8 -102°; C6-C7-N8-H24 171°; S11-C12-N13-N14 -65°; C1 on C2 equatorial; C4 on C3 equatorial; C7 on C6 equatorial; N13 on C12 axial | 0.84 |
| 4 | C2-C3-C4-O5 -65°; C3-C4-O5-H22 171°; C3-C6-C7-N8 -104°; C6-C7-N8-H24 172°; S11-C12-N13-N14 -68°; C1 on C2 equatorial; C4 on C3 equatorial; C7 on C6 equatorial; N13 on C12 axial | 1.71 |
| 5 | C2-C3-C4-O5 -66°; C3-C4-O5-H22 170°; C3-C6-C7-N8 -104°; C6-C7-N8-H24 18°; S11-C12-N13-N14 -70°; C1 on C2 equatorial; C4 on C3 equatorial; C7 on C6 equatorial; N13 on C12 axial | 3.74 |